## Reaction energies (computed, isolated molecules, 298.15 K, ±0.6 kcal/mol)

reaction	type	ΔH (kcal/mol)	Gibbs energy of reaction (kcal/mol)	log10 K
CP(=O)(O)O + ClCl → O=P(O)(O)CCl + Cl	chlorination of a saturated carbon	-21.4	-20.5	15.1
NNc1ncns1 + ClCl → NNc1nc(Cl)ns1 + Cl	chlorination of the aromatic ring	-27.5	-27.4	20.1
NNc1ncns1 + O[N+](=O)[O-] → NNc1nc([N+](=O)[O-])ns1 + O	nitration of the aromatic ring with nitric acid	-23.1	-22.0	16.1